Calculated electron affinities of radicals (isolated molecules, 298.15 K, ±0.5 kcal/mol)

radical	anion	electron affinity (kcal/mol)
Cc1oncc1C[O]	Cc1oncc1C[O-]	53.5
Cc1nsc(CC[O])n1	Cc1nsc(CC[O-])n1	64.4
Cc1nocc1B([O])O	Cc1nocc1B([O-])O	82.0